## Bonds broken and formed (calculated, gas phase, 298.15 K, bond dissociation enthalpies in kcal/mol, ±0.5 kcal/mol)

CC(=O)NCOC(C)=O + chlorine, ClCl -> hydrogen chloride, Cl + CC(=O)NCOC(=O)CCl
Broken: H-C in CC(=O)NCOC(C)=O 98.5, Cl-Cl in chlorine, ClCl 57.8
Formed: H-Cl in hydrogen chloride, Cl 103.0, C-Cl in CC(=O)NCOC(=O)CCl 76.2
ΔH = 156.3 - 179.2 = -22.9 kcal/mol

NC(=O)CNC[N+](=O)[O-] + hydrogen bromide, Br -> NC(=O)CBr + NC[N+](=O)[O-]
Broken: C-N in NC(=O)CNC[N+](=O)[O-] 82.6, Br-H in hydrogen bromide, Br 87.2
Formed: C-Br in NC(=O)CBr 66.2, N-H in NC[N+](=O)[O-] 101.5
ΔH = 169.8 - 167.7 = 2.1 kcal/mol

C=COCC=CC=O + hydrogen sulfide, S -> O=CC=CS + methyl vinyl ether, C=COC
Broken: C-C in C=COCC=CC=O 100.6, S-H in hydrogen sulfide, S 90.9
Formed: C-S in O=CC=CS 89.6, C-H in methyl vinyl ether, C=COC 98.5
ΔH = 191.5 - 188.1 = 3.4 kcal/mol

CN(C)CS(C)=O + methane, C -> CCS(C)=O + dimethylamine, CNC
Broken: C-N in CN(C)CS(C)=O 78.8, C-H in methane, C 104.7
Formed: C-C in CCS(C)=O 90.3, N-H in dimethylamine, CNC 93.8
ΔH = 183.5 - 184.1 = -0.6 kcal/mol